Computed conformers (isolated molecules, atoms numbered as in the SMILES, hydrogens last, ±0.1 kcal/mol):

CN(C)[C@@H]1CCC[C@@H](N(C)C)O1:

| conformer | shape | relative energy (kcal/mol) |
| --- | --- | --- |
| 1 | C1-N2-C4-C5 -169°; C7-C8-N9-C10 -178°; N2 on C4 equatorial; N9 on C8 axial | 0.00 |
| 2 | C1-N2-C4-C5 -58°; C7-C8-N9-C10 -178°; N2 on C4 equatorial; N9 on C8 axial | 2.71 |
| 3 | C1-N2-C4-C5 57°; C7-C8-N9-C10 -180°; N2 on C4 equatorial; N9 on C8 axial | 2.84 |
| 4 | C1-N2-C4-C5 70°; C7-C8-N9-C10 -55° | 2.99 |
| 5 | C1-N2-C4-C5 -171°; C7-C8-N9-C10 46°; N2 on C4 equatorial; N9 on C8 axial | 3.38 |

CN(C)[C@@H]1CCC[C@H](N(C)C)O1:

| conformer | shape | relative energy (kcal/mol) |
| --- | --- | --- |
| 1 | C1-N2-C4-C5 -172°; C7-C8-N9-C10 180°; N2 on C4 equatorial; N9 on C8 equatorial | 0.00 |
| 2 | C1-N2-C4-C5 -170°; C7-C8-N9-C10 71°; N2 on C4 equatorial; N9 on C8 equatorial | 0.78 |
| 3 | C1-N2-C4-C5 -57°; C7-C8-N9-C10 57°; N2 on C4 equatorial; N9 on C8 equatorial | 2.54 |
| 4 | C1-N2-C4-C5 -166°; C7-C8-N9-C10 -61° | 2.70 |
| 5 | C1-N2-C4-C5 -172°; C7-C8-N9-C10 179° | 3.97 |